Conformers (calculated, gas phase, atoms numbered as in the SMILES, hydrogens last, machine-learned potential, ±0.004 eV):

**FC(F)(F)[C@H]1CCCC[C@@H]1OC[C@H]1CCCc2nnsc21**

conformer,shape,energy above the lowest (eV)
1,F1-C2-C5-C6 -73°; C9-C10-O11-C12 89°; C10-O11-C12-C13 -172°; O11-C12-C13-C14 -61°; C2 on C5 equatorial; O11 on C10 equatorial,0.000
2,F1-C2-C5-C6 174°; C9-C10-O11-C12 154°; C10-O11-C12-C13 177°; O11-C12-C13-C14 177°; C2 on C5 axial; O11 on C10 axial,0.021
3,F1-C2-C5-C6 51°; C9-C10-O11-C12 120°; C10-O11-C12-C13 178°; O11-C12-C13-C14 58°; C2 on C5 equatorial; O11 on C10 equatorial,0.028
4,F1-C2-C5-C6 42°; C9-C10-O11-C12 83°; C10-O11-C12-C13 89°; O11-C12-C13-C14 63°; C2 on C5 equatorial; O11 on C10 equatorial,0.035
5,F1-C2-C5-C6 177°; C9-C10-O11-C12 72°; C10-O11-C12-C13 167°; O11-C12-C13-C14 176°; C2 on C5 axial; O11 on C10 axial,0.036

**FC(F)(F)[C@H]1CCCC[C@@H]1OC[C@@H]1CCCc2nnsc21**

conformer,shape,energy above the lowest (eV)
1,F1-C2-C5-C6 45°; C9-C10-O11-C12 89°; C10-O11-C12-C13 -170°; O11-C12-C13-C14 -172°; C2 on C5 equatorial; O11 on C10 equatorial,0.000
2,F1-C2-C5-C6 42°; C9-C10-O11-C12 94°; C10-O11-C12-C13 -178°; O11-C12-C13-C14 -57°; C2 on C5 equatorial; O11 on C10 equatorial,0.013
3,F1-C2-C5-C6 49°; C9-C10-O11-C12 70°; C10-O11-C12-C13 159°; O11-C12-C13-C14 60°; C2 on C5 equatorial; O11 on C10 equatorial,0.023
4,F1-C2-C5-C6 -77°; C9-C10-O11-C12 76°; C10-O11-C12-C13 163°; O11-C12-C13-C14 63°; C2 on C5 equatorial; O11 on C10 equatorial,0.045
5,F1-C2-C5-C6 -68°; C9-C10-O11-C12 125°; C10-O11-C12-C13 -81°; O11-C12-C13-C14 -60°; C2 on C5 equatorial; O11 on C10 equatorial,0.060

**FC(F)(F)[C@H]1CCCC[C@@H]1Oc1ccccc1**

conformer,shape,energy above the lowest (eV)
1,F1-C2-C5-C6 166°; C9-C10-O11-C12 82°; C10-O11-C12-C13 178°; C2 on C5 equatorial; O11 on C10 equatorial,0.000
2,F1-C2-C5-C6 166°; C9-C10-O11-C12 78°; C10-O11-C12-C13 55°; C2 on C5 equatorial; O11 on C10 equatorial,0.038
3,F1-C2-C5-C6 -64°; C9-C10-O11-C12 119°; C10-O11-C12-C13 25°; C2 on C5 equatorial; O11 on C10 equatorial,0.047
4,F1-C2-C5-C6 171°; C9-C10-O11-C12 -45°; C10-O11-C12-C13 -83°; C2 on C5 equatorial; O11 on C10 equatorial,0.149
5,F1-C2-C5-C6 -69°; C9-C10-O11-C12 -68°; C10-O11-C12-C13 -177°; C2 on C5 equatorial; O11 on C10 equatorial,0.177

**FC(F)(F)[C@H]1CCCC[C@H]2CCC[C@H]21**

conformer,shape,energy above the lowest (eV)
1,F1-C2-C5-C6 -58°,0.000
2,F1-C2-C5-C6 63°,0.036
3,F1-C2-C5-C6 -56°,0.080
4,F1-C2-C5-C6 -65°,0.110
5,F1-C2-C5-C6 38°,0.134